# Computed proton affinities (isolated molecules, 298.15 K, ±0.5 kcal/mol)

## C=Cc1cc(C(C)C)ccn1

ion formed: atom, proton affinity (kcal/mol)
C=Cc1cc(C(C)C)cc[nH+]1: N, 230.2

## C=Cc1cc(C)ccn1

C=Cc1cc(C)cc[nH+]1: N, 228.9

## C=Cc1cc(C2CC2)ccn1

C=Cc1cc(C2CC2)cc[nH+]1: N, 231.6

## C=Cc1cc(C=O)ccn1

C=Cc1cc(C=O)cc[nH+]1: N, 219.7
C=Cc1cc(C=[OH+])ccn1: O, 190.6